**Bond strengths of N#CCCOB(O)O (calculated, gas phase, 298.15 K, machine-learned potential, ±1.9 kJ/mol)**

bond: radicals formed, bond dissociation enthalpy (kJ/mol)
B-O: N#CCCO[B]O + [OH], 622
B-O: N#CCC[O] + O[B]O, 571
C-C: [C]#N + [CH2]COB(O)O, 506
O-H: N#CCCOB([O])O + [H], 503
C-O: [CH2]CC#N + [O]B(O)O, 407
C-H: N#CC[CH]OB(O)O + [H], 407
C-H: N#C[CH]COB(O)O + [H], 393
C-C: [CH2]C#N + [CH2]OB(O)O, 340